Effects of one substituent (computed, gas phase, 298.15 K, from a machine-learned potential, ±0.02 eV):

Bond dissociation enthalpy:

substituent,molecule,product,bond dissociation enthalpy (eV)
vinyl,C=CCC(C)c1ccccc1,C=CC[CH]c1ccccc1 + [CH3],3.356
chloro,CC(CCl)c1ccccc1,[CH3] + ClC[CH]c1ccccc1,3.359
mercapto,CC(CS)c1ccccc1,[CH3] + SC[CH]c1ccccc1,3.347
acetyl,CC(=O)CC(C)c1ccccc1,CC(=O)C[CH]c1ccccc1 + [CH3],3.352
ethyl,CCCC(C)c1ccccc1,CCC[CH]c1ccccc1 + [CH3],3.350

Proton affinity:

substituent,molecule,product,proton affinity (eV)
H,CC(=S)Br,CC(=[SH+])Br,8.238
methylsulfonyl,CS(=O)(=O)CC(=S)Br,CS(=O)(=O)CC(=[SH+])Br,8.255
hydroxymethyl,OCCC(=S)Br,OCCC(=[SH+])Br,8.563
benzyl,S=C(Br)CCc1ccccc1,[SH+]=C(Br)CCc1ccccc1,8.615
phenyl,S=C(Br)Cc1ccccc1,[SH+]=C(Br)Cc1ccccc1,8.459

substituent,molecule,product,proton affinity (eV)
methylsulfonyl,CS(=O)(=O)c1ccc2ccc(C(F)(F)F)nc2c1,CS(=O)(=O)c1ccc2ccc(C(F)(F)F)[nH+]c2c1,9.207
carbamoyl,NC(=O)c1ccc2ccc(C(F)(F)F)nc2c1,NC(=O)c1ccc2ccc(C(F)(F)F)[nH+]c2c1,9.376
mercapto,FC(F)(F)c1ccc2ccc(S)cc2n1,FC(F)(F)c1ccc2ccc(S)cc2[nH+]1,9.519
acetamido,CC(=O)Nc1ccc2ccc(C(F)(F)F)nc2c1,CC(=O)Nc1ccc2ccc(C(F)(F)F)[nH+]c2c1,9.760
formyl,O=Cc1ccc2ccc(C(F)(F)F)nc2c1,O=Cc1ccc2ccc(C(F)(F)F)[nH+]c2c1,9.241